Computed bond dissociation enthalpies (isolated molecules, 298.15 K, some bonds left out, machine-learned potential, ±0.6 kcal/mol):

COC1CC2N([Si](C)(C)C)CCC2(NN)C1:

| bond | radicals formed | bond dissociation enthalpy (kcal/mol) |
| --- | --- | --- |
| N-N | COC1CC2N([Si](C)(C)C)CCC2([NH])C1 + [NH2] | 65.0 |
| C-N | COC1C[C]2CCN([Si](C)(C)C)C2C1 + [NH]N | 69.9 |
| N-H | COC1CC2N([Si](C)(C)C)CCC2([N]N)C1 + [H] | 81.7 |
| N-H | COC1CC2N([Si](C)(C)C)CCC2(N[NH])C1 + [H] | 81.8 |
| C-O | [CH3] + C[Si](C)(C)N1CCC2(NN)CC([O])CC12 | 84.5 |
| C-O | C[O] + C[Si](C)(C)N1CCC2(NN)C[CH]CC12 | 86.7 |
| C-H | COC1CC2N([Si](C)(C)C)[CH]CC2(NN)C1 + [H] | 89.4 |
| C-H | COC1C[C]2N([Si](C)(C)C)CCC2(NN)C1 + [H] | 91.1 |
| C-Si | COC1CC2N([Si](C)C)CCC2(NN)C1 + [CH3] | 93.2 |
| C-H | CO[C]1CC2N([Si](C)(C)C)CCC2(NN)C1 + [H] | 95.8 |
| C-H | [CH2]OC1CC2N([Si](C)(C)C)CCC2(NN)C1 + [H] | 97.6 |
| N-Si | COC1CC2[N]CCC2(NN)C1 + C[Si](C)C | 98.4 |
| C-H | COC1CC2N([Si](C)(C)C)C[CH]C2(NN)C1 + [H] | 98.9 |
| C-H | COC1[CH]C2(NN)CCN([Si](C)(C)C)C2C1 + [H] | 99.4 |
| C-H | COC1[CH]C2N([Si](C)(C)C)CCC2(NN)C1 + [H] | 101.9 |
| C-H | [CH2][Si](C)(C)N1CCC2(NN)CC(OC)CC12 + [H] | 102.7 |

COC1CCC(CN)COC(OC(F)(F)F)C1:

| bond | radicals formed | bond dissociation enthalpy (kcal/mol) |
| --- | --- | --- |
| C-C | COC1CC[CH]COC(OC(F)(F)F)C1 + [CH2]N | 81.1 |
| C-O | [CH3] + NCC1CCC([O])CC(OC(F)(F)F)OC1 | 84.0 |
| C-O | C[O] + NCC1CC[CH]CC(OC(F)(F)F)OC1 | 84.9 |
| C-N | [CH2]C1CCC(OC)CC(OC(F)(F)F)OC1 + [NH2] | 85.2 |
| C-H | COC1CCC([CH]N)COC(OC(F)(F)F)C1 + [H] | 92.7 |
| C-H | CO[C]1CCC(CN)COC(OC(F)(F)F)C1 + [H] | 93.7 |
| C-H | COC1CC[C](CN)COC(OC(F)(F)F)C1 + [H] | 96.0 |
| C-H | COC1C[CH]C(CN)COC(OC(F)(F)F)C1 + [H] | 96.3 |
| C-H | [CH2]OC1CCC(CN)COC(OC(F)(F)F)C1 + [H] | 96.7 |
| C-H | COC1[CH]CC(CN)COC(OC(F)(F)F)C1 + [H] | 96.8 |
| C-H | COC1CCC(CN)[CH]OC(OC(F)(F)F)C1 + [H] | 97.6 |
| N-H | COC1CCC(C[NH])COC(OC(F)(F)F)C1 + [H] | 99.6 |
| C-H | COC1CCC(CN)CO[C](OC(F)(F)F)C1 + [H] | 100.0 |
| C-H | COC1[CH]C(OC(F)(F)F)OCC(CN)CC1 + [H] | 100.5 |
| C-O | COC1C[CH]OCC(CN)CC1 + [O]C(F)(F)F | 102.7 |
| C-O | COC1CCC(CN)COC([O])C1 + F[C](F)F | 103.7 |
| C-F | COC1CCC(CN)COC(O[C](F)F)C1 + [F] | 128.7 |

COC1CCC(CN2CCCS2)S1:

| bond | radicals formed | bond dissociation enthalpy (kcal/mol) |
| --- | --- | --- |
| C-N | [CH2]C1CCC(OC)S1 + C1C[N]SC1 | 60.0 |
| C-C | COC1CC[CH]S1 + [CH2]N1CCCS1 | 76.5 |
| C-O | [CH3] + [O]C1CCC(CN2CCCS2)S1 | 81.0 |
| C-O | C[O] + [CH]1CCC(CN2CCCS2)S1 | 81.0 |
| C-H | COC1CCC(CN2CC[CH]S2)S1 + [H] | 90.0 |
| C-H | COC1CCC(CN2[CH]CCS2)S1 + [H] | 91.3 |
| C-H | COC1CC[C](CN2CCCS2)S1 + [H] | 91.6 |
| C-H | COC1CCC([CH]N2CCCS2)S1 + [H] | 91.9 |
| C-H | CO[C]1CCC(CN2CCCS2)S1 + [H] | 93.5 |
| C-H | [CH2]OC1CCC(CN2CCCS2)S1 + [H] | 97.8 |
| C-H | COC1CCC(CN2C[CH]CS2)S1 + [H] | 99.0 |
| C-H | COC1C[CH]C(CN2CCCS2)S1 + [H] | 99.5 |
| C-H | COC1[CH]CC(CN2CCCS2)S1 + [H] | 100.9 |

COC1CCC(F)CN1:

| bond | radicals formed | bond dissociation enthalpy (kcal/mol) |
| --- | --- | --- |
| C-O | [CH3] + [O]C1CCC(F)CN1 | 83.6 |
| C-O | C[O] + FC1CC[CH]NC1 | 83.9 |
| C-H | COC1CCC(F)[CH]N1 + [H] | 92.2 |
| C-H | CO[C]1CCC(F)CN1 + [H] | 93.5 |
| C-H | [CH2]OC1CCC(F)CN1 + [H] | 95.6 |
| N-H | COC1CCC(F)C[N]1 + [H] | 96.2 |
| C-H | COC1C[CH]C(F)CN1 + [H] | 99.2 |
| C-H | COC1CC[C](F)CN1 + [H] | 99.2 |
| C-H | COC1[CH]CC(F)CN1 + [H] | 100.3 |
| C-F | COC1CC[CH]CN1 + [F] | 115.4 |

COC1CCC(NC(=O)C[N+](=O)[O-])NCN1:

| bond | radicals formed | bond dissociation enthalpy (kcal/mol) |
| --- | --- | --- |
| C-O | [CH3] + [O]C1CCC(NC(=O)C[N+](=O)[O-])NCN1 | 84.0 |
| C-O | C[O] + O=C(C[N+](=O)[O-])NC1CC[CH]NCN1 | 84.1 |
| C-C | COC1CCC(N[C]=O)NCN1 + [CH2][N+](=O)[O-] | 85.5 |
| C-H | COC1CC[C](NC(=O)C[N+](=O)[O-])NCN1 + [H] | 90.9 |
| C-H | CO[C]1CCC(NC(=O)C[N+](=O)[O-])NCN1 + [H] | 93.9 |
| C-N | COC1CC[CH]NCN1 + [NH]C(=O)C[N+](=O)[O-] | 94.4 |
| N-H | COC1CCC(NC(=O)C[N+](=O)[O-])[N]CN1 + [H] | 94.5 |
| C-H | [CH2]OC1CCC(NC(=O)C[N+](=O)[O-])NCN1 + [H] | 95.5 |
| C-H | COC1CCC(NC(=O)[CH][N+](=O)[O-])NCN1 + [H] | 96.0 |
| C-H | COC1CCC(NC(=O)C[N+](=O)[O-])N[CH]N1 + [H] | 96.5 |
| C-H | COC1C[CH]C(NC(=O)C[N+](=O)[O-])NCN1 + [H] | 96.9 |
| N-H | COC1CCC(NC(=O)C[N+](=O)[O-])NC[N]1 + [H] | 97.7 |
| C-H | COC1[CH]CC(NC(=O)C[N+](=O)[O-])NCN1 + [H] | 98.3 |
| C-N | COC1CCC([NH])NCN1 + O=[C]C[N+](=O)[O-] | 101.5 |
| N-H | COC1CCC([N]C(=O)C[N+](=O)[O-])NCN1 + [H] | 107.3 |

COC1CCC(NC(=O)c2cnccn2)C1:

| bond | radicals formed | bond dissociation enthalpy (kcal/mol) |
| --- | --- | --- |
| C-O | [CH3] + [O]C1CCC(NC(=O)c2cnccn2)C1 | 83.7 |
| C-O | C[O] + O=C(NC1C[CH]CC1)c1cnccn1 | 85.6 |
| C-H | COC1CC[C](NC(=O)c2cnccn2)C1 + [H] | 92.2 |
| C-H | CO[C]1CCC(NC(=O)c2cnccn2)C1 + [H] | 95.6 |
| C-H | [CH2]OC1CCC(NC(=O)c2cnccn2)C1 + [H] | 96.1 |
| C-H | COC1[CH]CC(NC(=O)c2cnccn2)C1 + [H] | 97.3 |
| C-C | COC1CCC(N[C]=O)C1 + [c]1cnccn1 | 99.1 |
| C-H | COC1C[CH]C(NC(=O)c2cnccn2)C1 + [H] | 99.3 |
| C-H | COC1[CH]C(NC(=O)c2cnccn2)CC1 + [H] | 100.1 |
| C-N | COC1C[CH]CC1 + [NH]C(=O)c1cnccn1 | 101.1 |
| C-N | COC1CCC([NH])C1 + O=[C]c1cnccn1 | 105.3 |
| C-H | COC1CCC(NC(=O)c2cn[c]cn2)C1 + [H] | 107.7 |
| C-H | COC1CCC(NC(=O)c2cnc[c]n2)C1 + [H] | 107.8 |
| C-H | COC1CCC(NC(=O)c2[c]nccn2)C1 + [H] | 109.7 |
| N-H | COC1CCC([N]C(=O)c2cnccn2)C1 + [H] | 113.5 |

COC1CCC(NO)C1:

| bond | radicals formed | bond dissociation enthalpy (kcal/mol) |
| --- | --- | --- |
| N-O | COC1CCC([NH])C1 + [OH] | 65.1 |
| C-N | COC1C[CH]CC1 + [NH]O | 70.1 |
| O-H | COC1CCC(N[O])C1 + [H] | 74.8 |
| N-H | COC1CCC([N]O)C1 + [H] | 82.1 |
| C-O | [CH3] + [O]C1CCC(NO)C1 | 83.2 |
| C-O | C[O] + ONC1C[CH]CC1 | 85.6 |
| C-H | COC1CC[C](NO)C1 + [H] | 94.5 |
| C-H | CO[C]1CCC(NO)C1 + [H] | 96.0 |
| C-H | [CH2]OC1CCC(NO)C1 + [H] | 96.0 |
| C-H | COC1C[CH]C(NO)C1 + [H] | 97.6 |
| C-H | COC1[CH]CC(NO)C1 + [H] | 99.4 |
| C-H | COC1[CH]C(NO)CC1 + [H] | 99.4 |